Isomers (computed, gas phase, 298.15 K)

C9H6F3NOS (±3 kJ/mol):

isomer                     relative enthalpy (kJ/mol)
COc1cc(C(F)(F)F)cc2scnc12  0.0
COc1scc2nccc(C(F)(F)F)c12  84.3

C6H9ClO2 (±0.8 kJ/mol):

isomer            relative enthalpy (kJ/mol)
COC(=O)C/C=C/CCl  0.0
COC(=O)C/C=C\CCl  6.6